Reaction thermochemistry (computed, isolated molecules, 298.15 K, from a machine-learned potential, ±3 kJ/mol):

| reaction | type | ΔH (kJ/mol) | ΔG (kJ/mol) | log10 K |
| --- | --- | --- | --- | --- |
| CN(C)CNC(=O)O + OCC(F)(F)F ⇌ CN(C)CNC(=O)OCC(F)(F)F + O (water) | reverse of the hydrolysis of the C(=O)-O bond | -10 | -1 | 0.1 |